Reaction enthalpies from bond strengths, computed (isolated molecules, 298.15 K, bond dissociation enthalpies in kcal/mol, ±0.5 kcal/mol):

CC(=O)c1cc(Br)n[nH]1 + water (O) -> CC(=O)c1cc(O)n[nH]1 + hydrogen bromide (Br): ΔH -1.7 kcal/mol
  broken: C-Br in CC(=O)c1cc(Br)n[nH]1 84.7, O-H in water (O) 118.6
  formed: C-O in CC(=O)c1cc(O)n[nH]1 117.8, Br-H in hydrogen bromide (Br) 87.2

CC(=O)c1cc(C#N)n[nH]1 + hydrogen bromide (Br) -> bromomethane (CBr) + N#Cc1cc(C=O)[nH]n1: ΔH 13.4 kcal/mol
  broken: C-C in CC(=O)c1cc(C#N)n[nH]1 89.2, Br-H in hydrogen bromide (Br) 87.2
  formed: C-Br in bromomethane (CBr) 70.2, C-H in N#Cc1cc(C=O)[nH]n1 92.8